## Computed enthalpies of homolysis of FC(F)C1CCCC1Cl (isolated molecules, 298.15 K, ±0.5 kcal/mol)

| bond | radicals formed | enthalpy of homolysis (kcal/mol) |
| --- | --- | --- |
| C-Cl | FC(F)C1[CH]CCC1 + [Cl] | 82.5 |
| C-C | F[CH]F + ClC1[CH]CCC1 | 91.0 |
| C-H | FC(F)C1CCC[C]1Cl + [H] | 95.2 |
| C-H | FC(F)[C]1CCCC1Cl + [H] | 96.1 |
| C-H | FC(F)C1CC[CH]C1Cl + [H] | 96.2 |
| C-H | FC(F)C1C[CH]CC1Cl + [H] | 97.2 |
| C-H | FC(F)C1[CH]CCC1Cl + [H] | 97.6 |
| C-H | F[C](F)C1CCCC1Cl + [H] | 102.1 |
| C-F | [F] + F[CH]C1CCCC1Cl | 121.4 |